Conformers, calculated (isolated molecules, atoms numbered as in the SMILES, hydrogens last, from a machine-learned potential, ±0.1 kcal/mol)

C#CC[C@@H]1C=C[C@@H](OC(F)(F)F)C=C1

{"conformer": "1", "shape": "C2-C3-C4-C5 -61°; C6-C7-O8-C9 -117°; C7-O8-C9-F10 -60°", "delta_e_kcal_per_mol": 0.00}
{"conformer": "2", "shape": "C2-C3-C4-C5 63°; C6-C7-O8-C9 -118°; C7-O8-C9-F10 180°", "delta_e_kcal_per_mol": 0.29}
{"conformer": "3", "shape": "C2-C3-C4-C5 -61°; C6-C7-O8-C9 47°; C7-O8-C9-F10 165°", "delta_e_kcal_per_mol": 1.90}
{"conformer": "4", "shape": "C2-C3-C4-C5 63°; C6-C7-O8-C9 50°; C7-O8-C9-F10 -76°", "delta_e_kcal_per_mol": 2.21}

C#CC[C@@H]1C=C[C@H]([SiH3])C=C1

{"conformer": "1", "shape": "C2-C3-C4-C5 -62°", "delta_e_kcal_per_mol": 0.00}
{"conformer": "2", "shape": "C2-C3-C4-C5 63°", "delta_e_kcal_per_mol": 0.96}